## Reaction enthalpies from bond strengths (computed, gas phase, 298.15 K, bond dissociation enthalpies in kJ/mol, from a machine-learned potential, ±2 kJ/mol)

O=C(CC1CC1)NCCl + [H][H] → O=CNCCl + CC1CC1: ΔH -7 kJ/mol
  broken: C-C in O=C(CC1CC1)NCCl 364, H-H in [H][H] 435
  formed: C-H in O=CNCCl 394, C-H in CC1CC1 412